Enthalpies of isomers, computed (isolated molecules, 298.15 K, ±1.1 kJ/mol)

C11H13NOS

isomer                          enthalpy above the lowest of these (kJ/mol)
C=C[C@@H](N/C=C\c1cccs1)C(C)=O  4
C=C[C@@H](N/C=C/c1cccs1)C(C)=O  0

C10H16O2

isomer               enthalpy above the lowest of these (kJ/mol)
C=CC/C=C/OCC(=C)CCO  1
C=CC/C=C\OCC(=C)CCO  0

C5H5N3O

isomer          enthalpy above the lowest of these (kJ/mol)
O/N=C\c1ccnnc1  8
O/N=C/c1ccnnc1  0

C15H19N3O

isomer                                              enthalpy above the lowest of these (kJ/mol)
C(=N/c1ccccc1)/[C@@]12NCO[C@H]1[C@@H]1CCC[C@H]1N2   113
C(=N/c1ccccc1)/[C@@]12NCO[C@@H]1[C@@H]1CCC[C@H]1N2  17
C(=N\c1ccccc1)/[C@@]12NCO[C@@H]1[C@H]1CCC[C@@H]1N2  0

C14H26N2O

isomer                                              enthalpy above the lowest of these (kJ/mol)
N[C@@H]1CC[C@@H]2CC[C@H]2[C@@H](O[C@@H]2CCCCN2)C1   19
N[C@@H]1CC[C@@H]2CC[C@@H]2[C@@H](O[C@@H]2CCCCN2)C1  16
N[C@@H]1CC[C@@H]2CC[C@H]2[C@@H](O[C@H]2CCCCN2)C1    10
N[C@@H]1CC[C@@H]2CC[C@@H]2[C@H](O[C@@H]2CCCCN2)C1   0

C12H16N2O2S

isomer                                        enthalpy above the lowest of these (kJ/mol)
CC(C)(C)[C@@H]1[C@@H](S)Cc2oncc2[C@@]1(O)C#N  17
CC(C)(C)[C@@H]1[C@H](S)Cc2oncc2[C@]1(O)C#N    12
CC(C)(C)[C@@H]1[C@@H](S)Cc2oncc2[C@]1(O)C#N   7
CC(C)(C)[C@@H]1[C@H](S)Cc2oncc2[C@@]1(O)C#N   0